Bonds broken and formed (computed, gas phase, 298.15 K, bond dissociation enthalpies in kJ/mol, ±2 kJ/mol):

CC(=O)NC=COS(C)(=O)=O + chloromethane (CCl) -> methane (C) + CC(=O)NC=COS(=O)(=O)CCl: ΔH 14 kJ/mol
  broken: H-C in CC(=O)NC=COS(C)(=O)=O 439, C-Cl in chloromethane (CCl) 350
  formed: H-C in methane (C) 438, C-Cl in CC(=O)NC=COS(=O)(=O)CCl 337

CCNc1cccc(OC)c1 + chlorine (ClCl) -> COc1cccc(Cl)c1 + CCNCl: ΔH 8 kJ/mol
  broken: C-N in CCNc1cccc(OC)c1 421, Cl-Cl in chlorine (ClCl) 242
  formed: C-Cl in COc1cccc(Cl)c1 405, N-Cl in CCNCl 250